Bond dissociation enthalpies, calculated (isolated molecules, 298.15 K, machine-learned potential, ±0.02 eV):

COC(=O)CC(=O)C=CCSC:

| bond | radicals formed | bond dissociation enthalpy (eV) |
| --- | --- | --- |
| C-S | [CH2]C=CC(=O)CC(=O)OC + C[S] | 2.466 |
| C-S | COC(=O)CC(=O)C=CC[S] + [CH3] (methyl radical) | 3.261 |
| C-C | [CH2]C(=O)OC + CSCC=C[C]=O | 3.392 |
| C-H | COC(=O)CC(=O)C=C[CH]SC + [H] (hydrogen atom) | 3.440 |
| C-C | CO[C]=O + [CH2]C(=O)C=CCSC | 3.758 |
| C-O | [CH3] (methyl radical) + CSCC=CC(=O)CC([O])=O | 3.826 |
| C-H | COC(=O)[CH]C(=O)C=CCSC + [H] (hydrogen atom) | 4.024 |
| C-H | [CH2]SCC=CC(=O)CC(=O)OC + [H] (hydrogen atom) | 4.108 |
| C-C | [CH]=CC(=O)CC(=O)OC + [CH2]SC | 4.112 |
| C-C | COC(=O)C[C]=O + [CH]=CCSC | 4.244 |
| C-H | [CH2]OC(=O)CC(=O)C=CCSC + [H] (hydrogen atom) | 4.339 |
| C-O | C[O] (methoxy radical) + CSCC=CC(=O)C[C]=O | 4.421 |
| C-H | COC(=O)CC(=O)C=[C]CSC + [H] (hydrogen atom) | 4.731 |
| C-H | COC(=O)CC(=O)[C]=CCSC + [H] (hydrogen atom) | 4.761 |

CC(O)(O)CC(=O)O:

| bond | radicals formed | bond dissociation enthalpy (eV) |
| --- | --- | --- |
| C-C | C[C](O)O + [CH2]C(=O)O | 3.765 |
| C-C | [CH3] (methyl radical) + O=C(O)C[C](O)O | 3.829 |
| C-C | [CH2]C(C)(O)O + O=[C]O | 4.166 |
| C-H | CC(O)(O)[CH]C(=O)O + [H] (hydrogen atom) | 4.246 |
| C-O | C[C](O)CC(=O)O + [OH] (hydroxyl radical) | 4.319 |
| C-H | [CH2]C(O)(O)CC(=O)O + [H] (hydrogen atom) | 4.494 |
| O-H | CC([O])(O)CC(=O)O + [H] (hydrogen atom) | 4.726 |
| C-O | CC(O)(O)C[C]=O + [OH] (hydroxyl radical) | 4.805 |
| O-H | CC(O)(O)CC([O])=O + [H] (hydrogen atom) | 4.839 |